## Acidities of COC(=O)COP(=O)(OC)OC (calculated, isolated molecules, 298.15 K, machine-learned potential, ±0.5 kcal/mol)

| ion formed | atom | deprotonation enthalpy (kcal/mol) |
| --- | --- | --- |
| COC(=O)[CH-]OP(=O)(OC)OC | C | 362.0 |